Conformers, computed (gas phase, atoms numbered as in the SMILES, hydrogens last, ±0.004 eV):

O=[N+]([O-])[C@H]1CCCC[C@@H]2CCO[C@@H]2C1:

| conformer | shape | energy above the lowest (eV) |
| --- | --- | --- |
| 1 | O1-N2-C4-C5 -26° | 0.000 |
| 2 | O1-N2-C4-C5 -39° | 0.000 |
| 3 | O1-N2-C4-C5 93° | 0.121 |
| 4 | O1-N2-C4-C5 -40° | 0.130 |

O=[N+]([O-])[C@H]1CCCC[C@H]2CCSC[C@@H]2C1:

| conformer | shape | energy above the lowest (eV) |
| --- | --- | --- |
| 1 | O1-N2-C4-C5 -153°; C8 on C9 equatorial; C15 on C14 equatorial | 0.000 |
| 2 | O1-N2-C4-C5 -73°; C8 on C9 equatorial; C15 on C14 equatorial | 0.070 |
| 3 | O1-N2-C4-C5 -165°; C8 on C9 equatorial; C15 on C14 equatorial | 0.144 |
| 4 | O1-N2-C4-C5 -99° | 0.216 |

O=[N+]([O-])[C@H]1CCCC[C@@H]2CCSC[C@H]2C1:

| conformer | shape | energy above the lowest (eV) |
| --- | --- | --- |
| 1 | O1-N2-C4-C5 82°; C8 on C9 equatorial; C15 on C14 equatorial | 0.000 |
| 2 | O1-N2-C4-C5 151°; C8 on C9 equatorial; C15 on C14 equatorial | 0.060 |
| 3 | O1-N2-C4-C5 -64° | 0.181 |
| 4 | O1-N2-C4-C5 -75° | 0.208 |
| 5 | O1-N2-C4-C5 -55° | 0.267 |

O=[N+]([O-])[C@H]1CCCC[C@@H]2CCSC[C@@H]2C1:

| conformer | shape | energy above the lowest (eV) |
| --- | --- | --- |
| 1 | O1-N2-C4-C5 -102°; C8 on C9 equatorial; C15 on C14 axial | 0.000 |
| 2 | O1-N2-C4-C5 -67°; C8 on C9 equatorial; C15 on C14 axial | 0.001 |
| 3 | O1-N2-C4-C5 -4°; C8 on C9 equatorial; C15 on C14 axial | 0.149 |
| 4 | O1-N2-C4-C5 35°; C8 on C9 axial; C15 on C14 equatorial | 0.169 |
| 5 | O1-N2-C4-C5 21° | 0.237 |

O=[N+]([O-])[C@H]1CCCC[C@@H]2OCCC[C@H]12:

| conformer | shape | energy above the lowest (eV) |
| --- | --- | --- |
| 1 | O1-N2-C4-C5 -55°; C8 on C9 equatorial; C4 on C14 axial | 0.000 |
| 2 | O1-N2-C4-C5 -100°; C8 on C9 equatorial; C4 on C14 axial | 0.069 |
| 3 | O1-N2-C4-C5 124°; C8 on C9 axial; C4 on C14 equatorial | 0.082 |
| 4 | O1-N2-C4-C5 -64° | 0.160 |
| 5 | O1-N2-C4-C5 -109°; C8 on C9 axial; C4 on C14 equatorial | 0.184 |

O=[N+]([O-])C1CCCCCC1:

| conformer | shape | energy above the lowest (eV) |
| --- | --- | --- |
| 1 | O1-N2-C4-C5 -56° | 0.000 |
| 2 | O1-N2-C4-C5 130° | 0.016 |
| 3 | O1-N2-C4-C5 -61° | 0.029 |
| 4 | O1-N2-C4-C5 -135° | 0.131 |